**Geometry and vibrations, computed (gas phase, Å, at the energy minimum)**

CO[C@@H]1C[C@@H](NC(C)=O)C[C@@H]1S(N)(=O)=O, C8H16N2O4S:

Frequencies (harmonic, cm-1): 40, 46, 61, 74, 81, 113, 134, 146, 165, 191, 212, 227, 271, 304, 307, 336, 380, 399, 420, 434, 471, 482, 522, 566, 637, 647, 656, 671, 725, 819, 833, 868, 902, 929, 951, 974, 998, 1023, 1037, 1060, 1106, 1111, 1124, 1130, 1153, 1174, 1188, 1191, 1225, 1238, 1279, 1291, 1296, 1318, 1320, 1335, 1366, 1390, 1401, 1402, 1407, 1474, 1479, 1486, 1494, 1496, 1503, 1517, 1557, 1566, 1736, 3010, 3058, 3062, 3071, 3077, 3082, 3089, 3098, 3130, 3139, 3142, 3149, 3155, 3522, 3642, 3667
Zero-point energy: 675.6 kJ/mol
Entropy at 298.15 K (vibrations below 60 cm^-1 counted as 60): 541.2 J/(mol K)
Rotational constants (GHz): 0.872, 0.361, 0.293

31
CO[C@@H]1C[C@@H](NC(C)=O)C[C@@H]1S(N)(=O)=O C8H16N2O4S
C -0.14 -3.08 1.59
O 0.28 -2.20 0.57
C 0.40 -0.86 1.02
C -0.94 -0.13 0.99
C -1.14 0.24 -0.50
N -1.83 1.51 -0.67
C -1.29 2.69 -0.26
C -2.13 3.92 -0.51
O -0.20 2.75 0.29
C 0.26 0.19 -1.16
C 1.22 -0.08 0.00
S 2.77 -0.83 -0.40
N 2.35 -2.08 -1.37
O 3.33 -1.28 0.83
O 3.51 0.06 -1.24
H 0.58 -3.08 2.42
H -0.20 -4.08 1.16
H -1.13 -2.81 1.98
H 0.87 -0.86 2.01
H -1.75 -0.73 1.38
H -0.86 0.78 1.58
H -1.78 -0.50 -0.97
H -2.71 1.53 -1.14
H -3.02 3.72 -1.09
H -1.51 4.65 -1.03
H -2.41 4.35 0.45
H 0.31 -0.63 -1.87
H 0.50 1.12 -1.67
H 1.51 0.87 0.46
H 3.11 -2.28 -2.01
H 2.05 -2.89 -0.83

CO[C@@H]1C[C@@H](NC(C)=O)C[C@H]1S(N)(=O)=O, C8H16N2O4S:

Frequencies (harmonic, cm-1): 40, 51, 56, 67, 83, 90, 125, 160, 174, 202, 213, 234, 247, 302, 317, 335, 390, 438, 448, 463, 471, 529, 538, 572, 602, 616, 646, 667, 760, 762, 884, 905, 913, 924, 948, 992, 1012, 1019, 1038, 1062, 1087, 1098, 1116, 1130, 1150, 1172, 1186, 1193, 1216, 1243, 1266, 1268, 1294, 1301, 1334, 1338, 1371, 1392, 1400, 1410, 1412, 1482, 1482, 1489, 1496, 1500, 1505, 1520, 1568, 1595, 1737, 2982, 3005, 3047, 3058, 3076, 3079, 3099, 3111, 3131, 3137, 3141, 3148, 3151, 3534, 3578, 3646
Zero-point energy: 675.7 kJ/mol
Entropy at 298.15 K (vibrations below 60 cm^-1 counted as 60): 541.2 J/(mol K)
Rotational constants (GHz): 0.715, 0.411, 0.326

31
CO[C@@H]1C[C@@H](NC(C)=O)C[C@H]1S(N)(=O)=O C8H16N2O4S
C 2.92 0.94 1.24
O 2.09 1.44 0.21
C 0.96 0.61 -0.01
C 1.25 -0.79 -0.54
C -0.07 -1.17 -1.21
N -1.10 -1.48 -0.24
C -1.09 -2.67 0.42
C -2.16 -2.85 1.46
O -0.26 -3.54 0.17
C -0.44 0.11 -1.97
C 0.09 1.26 -1.10
S -1.26 2.20 -0.42
N -0.60 3.31 0.59
O -2.02 1.31 0.40
O -1.87 2.93 -1.48
H 2.36 0.81 2.17
H 3.71 1.68 1.39
H 3.37 -0.01 0.97
H 0.39 0.53 0.93
H 2.04 -0.73 -1.29
H 1.53 -1.51 0.23
H 0.04 -2.03 -1.87
H -1.73 -0.75 0.06
H -2.87 -2.03 1.49
H -2.69 -3.78 1.25
H -1.68 -2.95 2.43
H 0.08 0.12 -2.93
H -1.51 0.18 -2.18
H 0.69 1.97 -1.66
H -0.09 2.89 1.36
H -0.06 4.01 0.10